Effects of one substituent, computed (gas phase, 298.15 K, machine-learned potential, ±2 kJ/mol):

**Bond dissociation enthalpy**

substituent	molecule	product	bond dissociation enthalpy (kJ/mol)
vinyl	C=Cc1cccc(C(=O)NCC)c1	C=Cc1cccc(C(=O)N[CH]C)c1 + [H]	387.3
carboxy	CCNC(=O)c1cccc(C(=O)O)c1	C[CH]NC(=O)c1cccc(C(=O)O)c1 + [H]	386.4
phenyl	CCNC(=O)c1cccc(-c2ccccc2)c1	C[CH]NC(=O)c1cccc(-c2ccccc2)c1 + [H]	386.7
mercapto	CCNC(=O)c1cccc(S)c1	C[CH]NC(=O)c1cccc(S)c1 + [H]	388.2
tert-butyl	CCNC(=O)c1cccc(C(C)(C)C)c1	C[CH]NC(=O)c1cccc(C(C)(C)C)c1 + [H]	386.6
aminomethyl	CCNC(=O)c1cccc(CN)c1	C[CH]NC(=O)c1cccc(CN)c1 + [H]	386.0
cyano	CCNC(=O)c1cccc(C#N)c1	C[CH]NC(=O)c1cccc(C#N)c1 + [H]	387.2
acetamido	CCNC(=O)c1cccc(NC(C)=O)c1	C[CH]NC(=O)c1cccc(NC(C)=O)c1 + [H]	385.9

substituent	molecule	product	bond dissociation enthalpy (kJ/mol)
methylsulfonyl	CS(=O)(=O)N1CCC([N+](=O)[O-])C1	CS(=O)(=O)N1[CH]C([N+](=O)[O-])CC1 + [H]	372.0
carboxy	O=C(O)N1CCC([N+](=O)[O-])C1	O=C(O)N1[CH]C([N+](=O)[O-])CC1 + [H]	377.1
phenyl	O=[N+]([O-])C1CCN(c2ccccc2)C1	O=[N+]([O-])C1[CH]N(c2ccccc2)CC1 + [H]	360.5
trifluoromethyl	O=[N+]([O-])C1CCN(C(F)(F)F)C1	O=[N+]([O-])C1[CH]N(C(F)(F)F)CC1 + [H]	384.4
acetoxy	CC(=O)ON1CCC([N+](=O)[O-])C1	CC(=O)ON1[CH]C([N+](=O)[O-])CC1 + [H]	385.9
methylthio	CSN1CCC([N+](=O)[O-])C1	CSN1[CH]C([N+](=O)[O-])CC1 + [H]	366.9
ethyl	CCN1CCC([N+](=O)[O-])C1	CCN1[CH]C([N+](=O)[O-])CC1 + [H]	366.5
cyclopropyl	O=[N+]([O-])C1CCN(C2CC2)C1	O=[N+]([O-])C1[CH]N(C2CC2)CC1 + [H]	370.1

**Deprotonation enthalpy**

substituent	molecule	product	deprotonation enthalpy (kJ/mol)
isopropyl	CC(C)c1ccc2nc(Cl)[nH]c2c1	CC(C)c1ccc2nc(Cl)[n-]c2c1	1389.8
dimethylamino	CN(C)c1ccc2nc(Cl)[nH]c2c1	CN(C)c1ccc2nc(Cl)[n-]c2c1	1393.4
cyano	N#Cc1ccc2nc(Cl)[nH]c2c1	N#Cc1ccc2nc(Cl)[n-]c2c1	1336.7
acetyl	CC(=O)c1ccc2nc(Cl)[nH]c2c1	CC(=O)c1ccc2nc(Cl)[n-]c2c1	1357.1
acetamido	CC(=O)Nc1ccc2nc(Cl)[nH]c2c1	CC(=O)Nc1ccc2nc(Cl)[n-]c2c1	1368.2
phenyl	Clc1nc2ccc(-c3ccccc3)cc2[nH]1	Clc1nc2ccc(-c3ccccc3)cc2[n-]1	1375.9
fluoro	Fc1ccc2nc(Cl)[nH]c2c1	Fc1ccc2nc(Cl)[n-]c2c1	1373.5
carbamoyl	NC(=O)c1ccc2nc(Cl)[nH]c2c1	NC(=O)c1ccc2nc(Cl)[n-]c2c1	1361.0